Tautomeric equilibria, calculated (gas phase, 298.15 K, ±0.017 eV)

tautomer A      tautomer B      ΔH (A to B) (eV)  ΔG (A to B) (eV)
NC(F)C(=O)OCCO  N=C(F)C(O)OCCO  0.775             0.784
NC(F)C(=O)OCCO  NC(F)=C(O)OCCO  1.328             1.344
NC(F)C(=O)OCS   N=C(F)C(O)OCS   0.709             0.706
NC(F)C(=O)OCS   NC(F)=C(O)OCS   1.273             1.253